Distorted molecules, calculated positions (Å) and forces (meV/Å, ±9). Atoms in the order of the SMILES, hydrogens last

COC[C@H]1C(=O)OC[C@@H]1Br

Energy above the relaxed shape: 1078 meV

atom,x (Å),y (Å),z (Å),Fx (meV/Å),Fy (meV/Å),Fz (meV/Å)
C1,0.398,-2.771,-0.591,-2635,-3231,568
O2,0.161,-1.530,-0.073,130,535,997
C3,0.285,-0.547,-1.035,3195,-161,-1563
C4,0.002,0.767,-0.389,-1675,1785,-4469
C5,-1.476,0.897,-0.081,-872,-1531,-1975
O6,-2.388,0.440,-0.732,633,475,525
O7,-1.623,1.550,1.030,-1906,1076,1617
C8,-0.385,2.064,1.540,-999,-1783,-2137
C9,0.545,1.073,0.880,3410,986,3239
Br10,2.338,1.923,0.867,-84,-221,-175
H11,-0.366,-2.994,-1.411,769,53,981
H12,0.274,-3.563,0.259,48,1507,-1519
H13,1.342,-2.958,-1.021,1518,380,-438
H14,-0.304,-0.811,-1.931,-245,625,465
H15,1.406,-0.522,-1.433,-1880,-60,744
H16,0.185,1.648,-1.177,-164,-1785,1555
H17,-0.333,3.047,1.186,661,1464,-493
H18,-0.503,2.039,2.564,399,-161,2147
H19,0.724,0.194,1.498,-304,47,-70

[SiH3]c1cccc(C2CCC2)c1

Energy above the relaxed shape: 2282 meV

atom,x (Å),y (Å),z (Å),Fx (meV/Å),Fy (meV/Å),Fz (meV/Å)
Si1,-2.571,3.242,0.177,485,-1133,634
C2,-1.151,2.093,0.503,3464,-1673,-905
C3,0.088,2.514,1.182,-3417,2560,850
C4,1.144,1.743,1.454,1144,-4371,-1605
C5,1.165,0.363,0.837,2237,2329,1537
C6,0.163,0.001,0.000,-1912,262,630
C7,0.109,-1.339,-0.568,414,-2254,-2183
C8,1.263,-1.800,-1.557,2150,560,1491
C9,1.193,-3.258,-0.994,-7844,3690,-1125
C10,0.357,-2.642,0.272,9014,4909,-4178
C11,-1.001,0.818,-0.134,490,2281,1520
H12,-2.049,4.578,0.318,25,719,-235
H13,-3.472,2.963,1.281,-655,182,198
H14,-3.171,2.860,-1.101,-150,235,-226
H15,0.012,3.528,1.667,387,-983,-590
H16,2.007,2.015,2.037,-78,371,117
H17,2.081,-0.317,0.981,-1580,1193,-98
H18,-0.818,-1.489,-1.132,-71,171,184
H19,1.183,-1.647,-2.651,-83,39,706
H20,2.284,-1.332,-1.169,-1992,-735,-955
H21,2.008,-3.751,-0.847,4873,-3025,950
H22,0.424,-3.825,-1.628,1281,436,862
H23,-0.363,-3.122,0.585,-7210,-4668,3147
H24,1.089,-2.393,1.050,-326,-233,61
H25,-1.836,0.523,-0.703,-645,-864,-784